Bond lengths and angles of S[C@@H]1CCC[C@H]2OCC[C@]2(Cc2cccc3cnncc23)O1 (calculated, isolated molecules, atoms numbered as in the SMILES, hydrogens last)

| bond | length (Å) |
| --- | --- |
| S1-C2 | 1.809 |
| C2-C3 | 1.528 |
| C3-C4 | 1.532 |
| C4-C5 | 1.537 |
| C5-C6 | 1.512 |
| C6-O7 | 1.415 |
| O7-C8 | 1.431 |
| C8-C9 | 1.535 |
| C9-C10 | 1.533 |
| C10-C11 | 1.537 |
| C11-C12 | 1.504 |
| C12:C13 | 1.380 |
| C13:C14 | 1.409 |
| C14:C15 | 1.372 |
| C15:C16 | 1.408 |
| C16:C17 | 1.420 |
| C17:N18 | 1.307 |
| N18:N19 | 1.367 |
| N19:C20 | 1.309 |
| C20:C21 | 1.424 |
| C10-O22 | 1.425 |
| O22-C2 | 1.414 |
| C10-C6 | 1.538 |
| C21:C12 | 1.422 |
| C21:C16 | 1.406 |
| S1-H23 | 1.339 |
| C2-H24 | 1.097 |
| C3-H25 | 1.092 |
| C3-H26 | 1.089 |
| C4-H27 | 1.090 |
| C4-H28 | 1.093 |
| C5-H29 | 1.090 |
| C5-H30 | 1.090 |
| C6-H31 | 1.099 |
| C8-H32 | 1.092 |
| C8-H33 | 1.088 |
| C9-H34 | 1.087 |
| C9-H35 | 1.088 |
| C11-H36 | 1.091 |
| C11-H37 | 1.088 |
| C13-H38 | 1.081 |
| C14-H39 | 1.081 |
| C15-H40 | 1.081 |
| C17-H41 | 1.084 |
| C20-H42 | 1.082 |

| angle | value (degrees) |
| --- | --- |
| S1-C2-C3 | 112.6 |
| S1-C2-O22 | 106.1 |
| C3-C2-O22 | 115.2 |
| C2-C3-C4 | 114.0 |
| C3-C4-C5 | 116.8 |
| C4-C5-C6 | 114.5 |
| C5-C6-O7 | 108.4 |
| C5-C6-C10 | 118.9 |
| O7-C6-C10 | 103.5 |
| C6-O7-C8 | 106.8 |
| O7-C8-C9 | 106.4 |
| C8-C9-C10 | 104.3 |
| C9-C10-C11 | 112.7 |
| C9-C10-O22 | 106.3 |